Reaction thermochemistry, computed (isolated molecules, 298.15 K, from a machine-learned potential, ±0.6 kcal/mol)

| reaction | type | reaction enthalpy (kcal/mol) |
| --- | --- | --- |
| CCC(=O)C=CO + hydrogen, [H][H] -> CCC(O)C=CO | hydrogenation of the C=O bond | -3.9 |
| CCC(=O)C=CO + hydrogen bromide, Br -> CCC(=O)CC(O)Br | addition of hydrogen bromide to the C=C bond | -7.9 |
| CCC(=O)C=CO + methylamine, CN -> CCC(C=CO)=NC + water, O | imine formation with methylamine | -0.2 |
| CCC(=O)C=CO + methane, C -> vinyl alcohol, C=CO + 2-butanone, CCC(C)=O | exchange of groups with methane | 14.6 |
| CCC(=O)C=CO + methane, C -> propane, CCC + O=CC=CO | exchange of groups with methane | 10.4 |
| CCC(=O)C=CO + 1,3-butadiene, C=CC=C -> CCC(=O)C1CC=CCC1O | Diels-Alder reaction with 1,3-butadiene | -28.5 |
| CCC(=O)C=CO + chlorine, ClCl -> CC(Cl)C(=O)C=CO + hydrogen chloride, Cl | chlorination of a saturated carbon | -27.6 |
| CCC(=O)C=CO + hydrogen bromide, Br -> CCC(=O)C(Br)CO | addition of hydrogen bromide to the C=C bond | -0.8 |
| C#CCCCC(=O)O + hydrogen, [H][H] -> C=CCCCC(=O)O | hydrogenation of the C#C bond to C=C | -39.5 |
| C#CCCCC(=O)O + methane, C -> C#CCCCC + formic acid, O=CO | exchange of groups with methane | 10.6 |
| C#CCCCC(=O)O + methane, C -> C#CCCC + acetic acid, CC(=O)O | exchange of groups with methane | 3.2 |
| C#CCCCC(=O)O + methanol, CO -> C#CCCCC(=O)OC + water, O | esterification with methanol | -4.9 |
| C#CCCCC(=O)O -> C#CCCC + carbon dioxide, O=C=O | loss of carbon dioxide | -5.9 |
| C#CCCCC(=O)O + chlorine, ClCl -> C#CCC(Cl)CC(=O)O + hydrogen chloride, Cl | chlorination of a saturated carbon | -29.1 |
| C#CCCCC(=O)O + methylamine, CN -> C#CCCCC(=O)NC + water, O | condensation of the acid with methylamine | -6.7 |
| C#CCCCC(=O)O + chlorine, ClCl -> C#CCCC(Cl)C(=O)O + hydrogen chloride, Cl | chlorination of a saturated carbon | -25.5 |
| COCC(=O)CSC + hydrogen, [H][H] -> COCC(O)CSC | hydrogenation of the C=O bond | -17.0 |
| COCC(=O)CSC + chlorine, ClCl -> COCC(=O)C(Cl)SC + hydrogen chloride, Cl | chlorination of a saturated carbon | -24.8 |
| COCC(=O)CSC + water, O -> COCC(O)(O)CSC | hydration of the carbonyl group | -8.7 |
| COCC(=O)CSC + chlorine, ClCl -> COC(Cl)C(=O)CSC + hydrogen chloride, Cl | chlorination of a saturated carbon | -30.3 |
| COCC(=O)CSC + hydroxylamine, NO -> COCC(CSC)=NO + water, O | oxime formation | -11.3 |
| COCC(=O)CSC + methane, C -> CCSC + COCC=O | exchange of groups with methane | 10.7 |
| COCC(=O)CSC + methane, C -> CCOC + CSCC=O | exchange of groups with methane | 7.4 |
| COCC(=O)CSC + methylamine, CN -> CN=C(COC)CSC + water, O | imine formation with methylamine | -0.3 |
| N#CC(Br)CCC=O + water, O -> N#CC(Br)CCC(O)O | hydration of the carbonyl group | -7.1 |
| N#CC(Br)CCC=O + chlorine, ClCl -> N#CC(Br)CC(Cl)C=O + hydrogen chloride, Cl | chlorination of a saturated carbon | -26.3 |
| N#CC(Br)CCC=O + hydroxylamine, NO -> N#CC(Br)CCC=NO + water, O | oxime formation | -12.6 |
| N#CC(Br)CCC=O + methanol, CO -> COC(O)CCC(Br)C#N | addition of methanol to the carbonyl group | -11.8 |
| N#CC(Br)CCC=O + methane, C -> CC(Br)C#N + propanal, CCC=O | exchange of groups with methane | 3.3 |
| N#CC(Br)CCC=O + methane, C -> acetaldehyde, CC=O + CCC(Br)C#N | exchange of groups with methane | 2.8 |
| N#CC(Br)CCC=O + chlorine, ClCl -> N#CC(Cl)(Br)CCC=O + hydrogen chloride, Cl | chlorination of a saturated carbon | -21.5 |
| N#CC(Br)CCC=O + hydrogen chloride, Cl -> N#CC(Cl)CCC=O + hydrogen bromide, Br | exchange of bromine for chlorine | 2.5 |
| CC(C)(C)CC#N + chlorine, ClCl -> CC(C)(CCl)CC#N + hydrogen chloride, Cl | chlorination of a saturated carbon | -28.3 |
| CC(C)(C)CC#N + methane, C -> hydrogen cyanide, C#N + CCC(C)(C)C | exchange of groups with methane | 12.2 |
| CC(C)(C)CC#N + water, O -> CC(C)(C)CC(N)=O | addition of water to the C≡N bond | -14.8 |
| CC(C)(C)CC#N + chlorine, ClCl -> CC(C)(C)C(Cl)C#N + hydrogen chloride, Cl | chlorination of a saturated carbon | -23.8 |
| C[Si](C)(C)C=N + chlorine, ClCl -> C[Si](C)(C=N)CCl + hydrogen chloride, Cl | chlorination of a saturated carbon | -26.1 |
| C[Si](C)(C)C=N + hydrogen, [H][H] -> C[Si](C)(C)CN | hydrogenation of the C=N bond | -25.6 |
| C=CC(O)S + hydrogen, [H][H] -> CCC(O)S | hydrogenation of the C=C bond | -31.4 |
| C=CC(O)S + hydrogen chloride, Cl -> CC(Cl)C(O)S | addition of hydrogen chloride to the C=C bond | -17.6 |
| C=CC(O)S + 1,3-butadiene, C=CC=C -> OC(S)C1CC=CCC1 | Diels-Alder reaction with 1,3-butadiene | -40.6 |
| C=CC(O)S + bromine, BrBr -> OC(S)C(Br)CBr | addition of bromine to the C=C bond | -29.1 |
| C=CC(O)S + hydrogen bromide, Br -> CC(Br)C(O)S | addition of hydrogen bromide to the C=C bond | -19.5 |
| C=CC(O)S + chlorine, ClCl -> C=CC(O)(S)Cl + hydrogen chloride, Cl | chlorination of a saturated carbon | -30.6 |
| C=CC(O)S + methane, C -> ethylene, C=C + CC(O)S | exchange of groups with methane | 3.8 |
| C=CC(O)S + water, O -> OCCC(O)S | addition of water to the C=C bond | -10.8 |
| COc1nscc1F + chlorine, ClCl -> COc1nsc(Cl)c1F + hydrogen chloride, Cl | chlorination of the aromatic ring | -24.0 |
| COc1nscc1F + chlorine, ClCl -> Fc1csnc1OCCl + hydrogen chloride, Cl | chlorination of a saturated carbon | -28.3 |
| COc1nscc1F + nitric acid, O[N+](=O)[O-] -> COc1nsc([N+](=O)[O-])c1F + water, O | nitration of the aromatic ring with nitric acid | -19.9 |